Calculated bonds broken and formed (isolated molecules, 298.15 K, bond dissociation enthalpies in kJ/mol, ±2 kJ/mol)

CC(CCS)C1CC1 + water (O) -> CC(O)CCS + cyclopropane (C1CC1): ΔH 48.2 kJ/mol
  broken: C-C in CC(CCS)C1CC1 408.6, O-H in water (O) 496.4
  formed: C-O in CC(O)CCS 402.1, C-H in cyclopropane (C1CC1) 454.7

CCc1cocc1Cl + bromine (BrBr) -> Clc1cocc1CCBr + hydrogen bromide (Br): ΔH -45.5 kJ/mol
  broken: C-H in CCc1cocc1Cl 427.6, Br-Br in bromine (BrBr) 192.5
  formed: C-Br in Clc1cocc1CCBr 300.9, H-Br in hydrogen bromide (Br) 364.7

OCCN1CCCO1 + ammonia (N) -> hydroxylamine (NO) + CCN1CCCO1: ΔH 159.5 kJ/mol
  broken: O-C in OCCN1CCCO1 404.5, N-H in ammonia (N) 448.6
  formed: O-N in hydroxylamine (NO) 265.9, C-H in CCN1CCCO1 427.7

c1ccn(C2CC2)c1 + chloromethane (CCl) -> Cn1cccc1 + chlorocyclopropane (ClC1CC1): ΔH 8.9 kJ/mol
  broken: N-C in c1ccn(C2CC2)c1 373.2, C-Cl in chloromethane (CCl) 349.7
  formed: N-C in Cn1cccc1 330.2, C-Cl in chlorocyclopropane (ClC1CC1) 383.8